Conformers of C=C[C@@H](O)[C@@](C)([C@H]1C[C@@H](C#N)C1)n1cccn1 (calculated, gas phase, atoms numbered as in the SMILES, hydrogens last, ±0.004 eV)

conformer,shape,energy above the lowest (eV)
1,C1-C2-C3-O4 119°; C2-C3-O4-H22 71°; C2-C3-C5-C6 64°; C3-C5-C7-C8 72°; C3-C5-N13-C14 139°; hydrogen bond O4-H···N17 1.97 Å,0.000
2,C1-C2-C3-O4 120°; C2-C3-O4-H22 75°; C2-C3-C5-C6 64°; C3-C5-C7-C8 -176°; C3-C5-N13-C14 126°; hydrogen bond O4-H···N17 1.99 Å,0.017
3,C1-C2-C3-O4 -5°; C2-C3-O4-H22 75°; C2-C3-C5-C6 61°; C3-C5-C7-C8 70°; C3-C5-N13-C14 136°; hydrogen bond O4-H···N17 1.93 Å,0.025
4,C1-C2-C3-O4 -7°; C2-C3-O4-H22 78°; C2-C3-C5-C6 61°; C3-C5-C7-C8 -179°; C3-C5-N13-C14 128°; hydrogen bond O4-H···N17 1.94 Å,0.039
5,C1-C2-C3-O4 135°; C2-C3-O4-H22 -165°; C2-C3-C5-C6 -54°; C3-C5-C7-C8 64°; C3-C5-N13-C14 151°; hydrogen bond O4-H···N17 2.20 Å,0.050